## Tautomers (computed, isolated molecules, 298.15 K, from a machine-learned potential, ±0.5 kcal/mol)

tautomer A                 tautomer B                 ΔH (A to B) (kcal/mol)  ΔG (A to B) (kcal/mol)
C=C(O)CC(=O)CC=CCO         CC(=O)CC(=O)C=CCCO         -14.4                   -14.2
C=C(O)CC(O)=CC=CCO         CC(=O)CC(=O)C=CCCO         -21.2                   -21.0
C=C(O)C=C(O)CC=CCO         CC(=O)CC(=O)C=CCCO         -19.2                   -20.2
C=C(O)CC(=O)C=CCCO         CC(=O)CC(=O)C=CCCO         -12.1                   -12.0
C=C(O)C=C(O)C=CCCc1ccccc1  CC(=O)CC(=O)C=CCCc1ccccc1  -16.1                   -16.2
CC(O)=CC(O)=CC=CCc1ccccc1  CC(=O)CC(=O)C=CCCc1ccccc1  -12.2                   -12.2
CC(=O)C=C(O)C=CCCc1ccccc1  CC(=O)CC(=O)C=CCCc1ccccc1  2.3                     2.3
CC(O)=CC(=O)C=CCCc1ccccc1  CC(=O)CC(=O)C=CCCc1ccccc1  1.6                     1.5
CC(O)=CC(=O)C=CCCl         CC(=O)CC(=O)C=CCCl         4.2                     3.3
C=C(O)C=C(O)C=CCCl         CC(=O)CC(=O)C=CCCl         -12.8                   -13.7
CC(=O)C=C(O)C=CCCl         CC(=O)CC(=O)C=CCCl         4.6                     4.1
C=C(O)CC(=O)C=CCCl         CC(=O)CC(=O)C=CCCl         -10.9                   -11.7